**Geometry and vibrations (calculated, isolated molecules, Å, at the energy minimum)**

O=C(O)c1cccnc1C(=O)O, C7H5NO4

17
O=C(O)c1cccnc1C(=O)O
H 2.874 -0.061 0.121
C 0.666 0.048 -0.151
O -2.823 0.478 -1.282
C -0.821 -0.730 2.006
H -0.104 0.932 -2.528
H 1.123 -1.071 2.887
C -1.628 0.531 -1.432
O -1.093 0.946 -2.557
O 1.438 0.845 -2.307
O 2.937 0.280 -0.797
C 0.566 -0.747 2.018
H -1.382 -1.040 2.875
H -2.536 -0.271 0.786
C -0.732 0.100 -0.268
C 1.693 0.432 -1.197
C -1.459 -0.305 0.858
N 1.281 -0.368 0.968

Frequencies (harmonic, cm-1): 42, 82, 120, 208, 278, 298, 354, 406, 441, 461, 488, 592, 650, 696, 697, 749, 788, 830, 841, 849, 855, 929, 994, 1036, 1082, 1098, 1160, 1166, 1242, 1264, 1319, 1339, 1425, 1468, 1474, 1507, 1612, 1632, 1783, 1814, 3194, 3216, 3227, 3234, 3476
Zero-point energy: 314 kJ/mol
Entropy at 298.15 K (vibrations below 60 cm^-1 counted as 60): 401.4 J/(mol K)
Rotational constants (GHz): 1.179, 1.056, 0.557

NC(=O)c1cncnc1, C5H5N3O

14
NC(=O)c1cncnc1
C -0.091 0.227 -0.022
N -0.119 -1.901 1.058
H -1.999 -2.617 1.480
H 1.630 -0.956 0.546
N 1.906 1.228 -0.968
O 0.022 2.464 -0.778
N -2.172 -0.777 0.575
C -1.447 -1.793 1.050
H -2.035 1.076 -0.340
C -1.482 0.230 0.046
H 2.344 1.985 -1.462
H 2.294 0.311 -1.074
C 0.599 1.405 -0.628
C 0.549 -0.881 0.518

Frequencies (harmonic, cm-1): 50, 152, 207, 321, 362, 380, 402, 491, 556, 634, 638, 734, 763, 799, 942, 1001, 1029, 1057, 1093, 1114, 1189, 1203, 1221, 1372, 1386, 1452, 1467, 1603, 1628, 1638, 1765, 3164, 3197, 3200, 3604, 3737
Zero-point energy: 272 kJ/mol
Entropy at 298.15 K (vibrations below 60 cm^-1 counted as 60): 359.6 J/(mol K)
Rotational constants (GHz): 4.003, 1.257, 0.967